Reaction energies (calculated, gas phase, 298.15 K, from a machine-learned potential, ±0.03 eV)

reaction	type	heat of reaction (eV)	ΔG (eV)
CCCOC(=O)CC(C)(C)Br -> C=C(C)CC(=O)OCCC + hydrogen bromide (Br)	reverse of the addition of hydrogen bromide to the C=C bond	0.824	0.334
CCCOC(=O)CC(C)CBr -> C=C(C)CC(=O)OCCC + hydrogen bromide (Br)	reverse of the addition of hydrogen bromide to the C=C bond	0.734	0.234
CCCOC(=O)CC(C)CCl -> C=C(C)CC(=O)OCCC + hydrogen chloride (Cl)	reverse of the addition of hydrogen chloride to the C=C bond	0.636	0.159
CCCOC(=O)CC(C)(C)Cl -> C=C(C)CC(=O)OCCC + hydrogen chloride (Cl)	reverse of the addition of hydrogen chloride to the C=C bond	0.760	0.272
CCCOC(=O)CC(C)(C)O -> C=C(C)CC(=O)OCCC + water (O)	reverse of the addition of water to the C=C bond	0.694	0.171
CCCOC(=O)CC(C)(Br)CBr -> C=C(C)CC(=O)OCCC + bromine (BrBr)	reverse of the addition of bromine to the C=C bond	1.273	0.738
CCCOC(=O)CC1(C)CC=CCC1 -> C=C(C)CC(=O)OCCC + 1,3-butadiene (C=CC=C)	reverse of the Diels-Alder reaction with 1,3-butadiene	1.704	1.025
C=C(C)CC(=O)O + 1-propanol (CCCO) -> C=C(C)CC(=O)OCCC + water (O)	reverse of the hydrolysis of the C(=O)-O bond	-0.209	-0.131
C=NC(C)=O + COC(F)(F)F -> C=NC(=O)COC(F)(F)F + methane (C)	reverse of the exchange of groups with methane	0.008	0.131
CNC(=O)COC(F)(F)F -> C=NC(=O)COC(F)(F)F + hydrogen ([H][H])	reverse of the hydrogenation of the C=N bond	1.748	1.404
C=NC(=O)C(Cl)OC(F)(F)F + hydrogen chloride (Cl) -> C=NC(=O)COC(F)(F)F + chlorine (ClCl)	reverse of the chlorination of a saturated carbon	1.085	1.062
C=NC=O + CCOC(F)(F)F -> C=NC(=O)COC(F)(F)F + methane (C)	reverse of the exchange of groups with methane	-0.261	-0.150